Geometry (calculated, gas phase, Å, at the energy minimum)

52
C16H29N5S2
H -2.474 -0.454 -1.136
C -2.060 -0.294 1.281
C 4.583 -0.906 0.994
H 0.846 -2.461 -1.925
H -3.373 2.877 -4.070
H 5.537 -0.444 0.750
C 1.666 -1.183 1.526
H 0.513 -3.592 1.298
H 1.946 -4.427 1.939
H -1.110 2.956 -3.050
H -2.195 0.706 -4.329
C -1.889 2.562 -2.400
C 2.257 0.044 2.190
H -0.303 -1.213 -3.458
N -0.264 -0.822 -2.530
H 0.308 0.916 -1.847
C -1.336 1.778 2.380
C -1.679 0.296 2.652
S 2.465 -3.204 -0.087
N 1.306 -0.744 -0.834
H 4.031 -1.065 -1.070
H -3.145 -0.385 1.191
H -0.254 1.921 2.405
C 0.689 -1.400 -1.733
H 2.774 -2.396 2.705
H 2.087 0.916 1.558
C -1.713 1.037 -2.230
C -3.195 2.285 -3.177
C -1.592 0.732 0.248
C 2.241 -1.384 0.071
H 1.779 0.220 3.152
H -0.832 -0.230 3.092
N -2.309 0.537 -1.008
H -1.355 2.909 0.509
N -0.351 0.594 -2.553
H -2.505 0.203 3.355
C -2.719 0.830 -3.383
H 4.747 -1.970 1.154
H -0.507 0.621 0.117
H 0.596 -1.019 1.384
S 4.024 -0.141 2.553
H -4.064 2.332 -2.527
H -1.958 3.157 -1.496
C -1.852 2.055 0.967
H -1.763 2.451 3.122
H 3.408 0.372 -0.279
C 1.579 -3.504 1.499
C 3.597 -0.694 -0.139
H -1.631 -1.282 1.105
N 1.826 -2.369 2.343
H -2.928 2.244 0.968
H -3.449 0.034 -3.248
SMILES: C(=N\[C@@]12CCSC[C@@H]1NCS2)/NNC1(NC2CCCC2)CCC1

52
C16H29N5S2
H -0.642 -2.373 -0.947
N 0.681 0.947 0.414
H 2.626 -3.161 -2.849
C -1.362 0.336 3.286
H -1.642 1.907 6.157
H -3.183 1.291 5.607
H -2.321 0.068 2.831
C -0.152 -1.001 -4.042
N 1.032 0.214 -1.748
H 0.978 3.375 -3.932
H -3.116 2.520 3.634
S 0.718 -2.589 -4.071
H -1.308 2.170 2.076
H -0.678 -3.748 0.163
H 1.634 2.517 -5.345
H -0.738 -0.042 -0.480
H 1.385 -1.615 0.314
H -0.322 1.601 -3.405
H -0.116 2.081 3.389
C -2.159 1.488 5.295
H -1.969 -2.419 1.827
H -2.482 -1.407 0.453
C 2.745 -1.011 -2.975
H -1.975 -0.709 5.103
H 0.571 -0.247 2.949
H -1.853 3.476 4.384
H 0.866 -2.584 1.719
H 3.284 -1.037 -3.922
S 2.730 1.752 -3.335
C -2.128 2.464 4.094
N -0.558 0.268 0.473
H -0.748 -0.907 -3.136
C -1.146 1.843 3.101
C -1.630 -1.860 0.958
C 1.958 -2.303 -2.782
H 3.477 -0.913 -2.169
N -0.367 -0.572 2.743
C -0.620 -2.665 0.103
H 0.665 1.822 0.915
H 1.428 -0.008 -5.068
H 2.148 1.718 -0.824
C 1.818 0.204 -2.972
C 1.285 2.409 -4.321
C -1.463 0.204 4.808
N 0.206 1.450 -4.259
H 1.479 -2.319 -1.806
H -0.447 0.144 5.204
C 0.834 0.141 -4.163
C 1.345 0.982 -0.781
C -0.480 -0.911 1.355
C 0.529 -1.980 0.878
H -0.816 -1.013 -4.905
SMILES: C(=N\[C@@]12CCSC[C@H]1NCS2)/NNC1(NC2CCCC2)CCC1

43
C15H25NO2
H 0.618 -4.100 2.241
C -0.722 1.150 3.320
H 1.476 -0.013 -3.367
H 2.658 1.467 -0.881
H 1.015 0.755 2.373
C 0.654 1.065 -1.680
H -1.497 0.596 3.847
H -0.212 -3.667 0.758
H -0.820 0.646 -4.031
H 1.777 -1.916 2.277
H 0.263 -1.396 -0.305
H 2.729 -0.118 0.860
C -1.468 -1.374 1.793
H -0.132 0.323 -1.521
C -0.586 2.737 -3.660
C 1.298 -2.255 1.355
C 1.113 0.989 -3.139
H 2.070 -2.719 0.738
H 0.327 1.442 -5.107
C 0.201 -3.260 1.683
H -1.215 1.855 2.636
H -0.531 -2.306 3.465
N 0.188 0.237 2.645
C -0.022 1.390 -4.074
H -0.169 1.720 4.064
C 1.830 -0.070 0.253
H 1.957 1.675 -3.274
C -0.374 -0.357 1.438
C -2.277 -1.695 0.560
H 0.818 3.211 -1.525
H -2.187 -0.866 2.448
H 0.179 3.516 -3.783
C 0.038 2.441 -1.427
C 0.736 -1.039 0.617
O -1.026 2.721 -2.313
H -1.726 -3.322 2.655
H -0.374 2.500 -0.421
H -1.453 3.010 -4.258
H -0.831 0.423 0.804
C -0.917 -2.610 2.492
H -2.572 -0.813 -0.042
C 1.790 0.830 -0.735
O -2.624 -2.801 0.224
SMILES: CN[C@@H]1[C@@H](C=O)CCC[C@@H]1/C=C\[C@@H]1CCCOC1

43
C15H25NO2
C -1.545 2.304 1.990
H -2.379 0.098 -1.805
C 0.975 -2.642 2.098
C 0.893 0.719 0.534
H -0.610 1.870 2.337
H -0.041 -1.809 0.426
H 1.245 1.690 0.866
H -0.149 -0.252 -1.045
H -0.563 0.795 -3.376
H -1.637 3.299 2.423
H 0.452 2.717 -1.230
H -2.384 2.897 0.274
H -4.564 1.298 -1.899
H -0.220 2.503 -3.601
C -0.088 0.747 -0.600
C 0.385 1.724 -1.680
H 3.784 -1.726 0.650
H 1.501 -3.395 -0.504
H 1.388 1.444 -2.006
O -4.342 1.416 0.092
C -1.514 1.112 -0.134
H -2.024 3.108 -2.032
O 2.277 -2.783 2.637
H -2.673 2.051 -3.280
C -1.986 2.092 -2.431
H 3.938 -3.235 -0.247
C 3.136 -3.454 1.732
N -1.533 2.417 0.534
H 0.564 -3.635 1.873
H 2.088 -0.247 1.943
H 4.087 -3.573 2.248
C 0.973 -1.790 0.830
C -0.564 1.767 -2.872
H -2.370 1.683 2.355
C 3.294 -2.678 0.436
C 1.362 -0.372 1.147
C -3.890 1.287 -1.021
H 0.370 -2.184 2.878
H 2.730 -4.453 1.521
C -2.434 1.098 -1.354
H 2.006 -1.806 -1.076
C 1.924 -2.436 -0.189
H -1.863 0.335 0.559
SMILES: CN[C@@H]1[C@H](/C=C\[C@H]2CCCOC2)CCC[C@@H]1C=O

43
C15H25NO2
C 0.819 -1.508 -1.735
H 1.866 -0.264 1.328
H -0.201 3.548 0.700
O 0.725 -1.578 3.496
C -0.752 2.736 0.214
C -0.201 -2.776 0.174
H 0.418 1.216 1.258
H -2.536 3.468 1.179
H -1.824 2.074 1.981
H 2.359 -0.145 -1.156
C 1.598 -1.053 0.623
H 0.530 -3.586 0.089
H 0.722 -3.373 2.595
C -2.050 2.504 1.004
O -1.979 2.328 -1.868
H -3.819 1.517 -1.790
H -0.810 -2.914 -1.896
H -1.117 -3.224 0.566
N 2.693 -2.024 0.681
H -1.237 -1.400 -1.113
H -3.955 1.512 0.724
C 4.010 -1.406 0.741
C 0.610 -2.277 2.517
H -2.567 0.603 0.125
H 4.210 -0.693 -0.068
H 0.160 1.071 -1.779
C -2.994 1.604 0.216
H 4.772 -2.181 0.708
H 2.649 -2.645 -0.115
H 4.111 -0.878 1.689
C -1.110 3.215 -1.186
H -1.586 4.202 -1.111
C 0.502 0.779 -0.791
H -0.223 3.313 -1.809
C 0.316 -1.721 1.144
H -0.443 -0.946 1.270
C -3.206 2.174 -1.175
C -0.451 -2.157 -1.197
H 1.572 -2.282 -1.908
H 0.629 -1.044 -2.704
C 1.378 -0.448 -0.772
H -3.708 3.149 -1.106
C 0.117 1.509 0.256
SMILES: CN[C@@H]1[C@H](C=O)CCC[C@H]1/C=C/[C@@H]1CCCOC1